A relaxed molecule, computed positions (Å). Atoms in the order of the SMILES, hydrogens last

**C=C(C)CC(=O)Cc1cccs1**

atom x y z
C1 1.706 -0.950 -1.811
C2 0.579 -1.558 -1.433
C3 -0.225 -2.424 -2.356
C4 0.030 -1.393 -0.037
C5 -1.253 -0.583 -0.069
O6 -2.342 -1.094 0.056
C7 -1.106 0.915 -0.297
C8 -0.396 1.560 0.856
C9 -0.809 1.628 2.158
C10 0.133 2.276 3.004
C11 1.248 2.683 2.329
S12 1.152 2.281 0.668
H13 2.269 -0.335 -1.123
H14 2.092 -1.063 -2.815
H15 -0.284 -3.440 -1.964
H16 0.216 -2.457 -3.348
H17 -1.251 -2.062 -2.438
H18 0.762 -0.886 0.592
H19 -0.211 -2.364 0.395
H20 -0.545 1.074 -1.219
H21 -2.105 1.330 -0.420
H22 -1.754 1.228 2.494
H23 -0.011 2.435 4.061
H24 2.109 3.201 2.715

Bonds of each atom but hydrogen, with their lengths:
C1: C2 1.335, H13 1.081, H14 1.082
C2: C1 1.335, C3 1.499, C4 1.509
C3: C2 1.499, H15 1.091, H16 1.086, H17 1.091
C4: C2 1.509, C5 1.518, H18 1.090, H19 1.090
C5: C4 1.518, O6 1.209, C7 1.522
O6: C5 1.209
C7: C5 1.522, C8 1.500, H20 1.091, H21 1.089
C8: C7 1.500, C9 1.368, S12 1.718
C9: C8 1.368, C10 1.422, H22 1.080
C10: C9 1.422, C11 1.365, H23 1.079
C11: C10 1.365, S12 1.712, H24 1.076
S12: C8 1.718, C11 1.712

Double bonds: C1=C2, C5=O6
Aromatic bonds: C8:C9, C8:S12, C9:C10, C10:C11, C11:S12

Angles: C1–C2–C3 123°, C1–C2–C4 121°, C3–C2–C4 116°, C2–C4–C5 110°, C4–C5–O6 122°, C4–C5–C7 117°, O6–C5–C7 121°, C5–C7–C8 111°, C7–C8–C9 128°, C7–C8–S12 122°, C9–C8–S12 111°, C8–C9–C10 113°, C9–C10–C11 112°, C10–C11–S12 111°, C8–S12–C11 92°